Computed heats of reaction (gas phase, 298.15 K, from a machine-learned potential, ±3 kJ/mol):

reaction                                                             reaction enthalpy (kJ/mol)  ΔG (kJ/mol)
O=C1OCC1c1cccs1 + O[N+](=O)[O-] = O=C1OCC1c1cc([N+](=O)[O-])cs1 + O  -115                        -109
O=C1OCC1c1ccncc1 + O[N+](=O)[O-] = O=C1OCC1c1ccncc1[N+](=O)[O-] + O  -114                        -106
O=CC1COC1=O + [H][H] = O=C1OCC1CO                                    -85                         -47
C#CC1COC(=O)C1C(N)=O + ClCl = C#CC1C(Cl)OC(=O)C1C(N)=O + Cl          -123                        -120